Reaction thermochemistry (calculated, gas phase, 298.15 K, from a machine-learned potential, ±0.7 kcal/mol):

reaction: type | heat of reaction (kcal/mol) | ΔG (kcal/mol)
Cc1ccc(COC(=O)C=CC(=O)O)cc1 + CO ⇌ COC(=O)C=CC(=O)OCc1ccc(C)cc1 + O: esterification with methanol | -4.8 | -3.5
Cc1ccc(COC(=O)C=CC(=O)O)cc1 + C ⇌ CC=CC(=O)O + Cc1ccc(COC=O)cc1: exchange of groups with methane | 6.7 | 3.8
N#CC=CC(=O)OCOc1ccccc1 + Cl ⇌ N#CCC(Cl)C(=O)OCOc1ccccc1: addition of hydrogen chloride to the C=C bond | -9.5 | 1.7
N#CC=CC(=O)OCOc1ccccc1 + BrBr ⇌ N#CC(Br)C(Br)C(=O)OCOc1ccccc1: addition of bromine to the C=C bond | -18.4 | -6.0
N#CCC=CC(=O)OCOC(F)(F)F + Br ⇌ N#CCCC(Br)C(=O)OCOC(F)(F)F: addition of hydrogen bromide to the C=C bond | -13.3 | -2.0
N#CCC=CC(=O)OCOC(F)(F)F + O ⇌ N#CCC(O)CC(=O)OCOC(F)(F)F: addition of water to the C=C bond | -11.2 | 0.6
N#CCCOC(=O)C=CC(=O)O + Br ⇌ N#CCCOC(=O)C(Br)CC(=O)O: addition of hydrogen bromide to the C=C bond | -15.3 | -3.6
N#CCCOC(=O)C=CC(=O)O + O ⇌ N#CCCOC(=O)CC(O)C(=O)O: addition of water to the C=C bond | -13.5 | -0.9
N#CCOC(=O)C=CC1CO1 + Cl ⇌ N#CCOC(=O)C(Cl)CC1CO1: addition of hydrogen chloride to the C=C bond | -9.6 | 1.0
N#CCOC(=O)C=CC1CO1 + Cl ⇌ N#CCOC(=O)CC(Cl)C1CO1: addition of hydrogen chloride to the C=C bond | -12.7 | -1.7
N#CCOC(=O)C=CCF + O ⇌ N#CCOC(=O)C(O)CCF: addition of water to the C=C bond | -10.7 | 1.1
N#CCOC(=O)C=CCF + Br ⇌ N#CCOC(=O)CC(Br)CF: addition of hydrogen bromide to the C=C bond | -16.0 | -4.9
N#Cc1ccc(COC(=O)C=CF)cc1 + C ⇌ CC=CF + N#Cc1ccc(COC=O)cc1: exchange of groups with methane | 9.1 | 6.3
N#Cc1ccc(COC(=O)C=CF)cc1 + Cl ⇌ N#Cc1ccc(COC(=O)CC(F)Cl)cc1: addition of hydrogen chloride to the C=C bond | -14.4 | -3.3
NC(=O)C=CC(=O)OCc1ccc([N+](=O)[O-])cc1 + C=CC=C ⇌ NC(=O)C1CC=CCC1C(=O)OCc1ccc([N+](=O)[O-])cc1: Diels-Alder reaction with 1,3-butadiene | -41.9 | -25.8
NC(=O)C=CC(=O)OCc1ccc([N+](=O)[O-])cc1 + O ⇌ NC(=O)CC(O)C(=O)OCc1ccc([N+](=O)[O-])cc1: addition of water to the C=C bond | -11.8 | 0.8
NCC=CC(=O)OCC1CO1 + O ⇌ NCC(O)CC(=O)OCC1CO1: addition of water to the C=C bond | -11.9 | 0.0
NCC=CC(=O)OCC1CO1 + BrBr ⇌ NCC(Br)C(Br)C(=O)OCC1CO1: addition of bromine to the C=C bond | -25.9 | -13.7
NCCOC(=O)C=CCF + O ⇌ NCCOC(=O)CC(O)CF: addition of water to the C=C bond | -12.4 | -0.8
NCCOC(=O)C=CCF + O ⇌ NCCO + O=C(O)C=CCF: hydrolysis of the C(=O)-O bond | 2.2 | 0.8
O=C(C=CB(O)O)OCCO + C=CC=C ⇌ O=C(OCCO)C1CC=CCC1B(O)O: Diels-Alder reaction with 1,3-butadiene | -37.6 | -22.6
O=C(C=CB(O)O)OCCO + [H][H] ⇌ O=C(CCB(O)O)OCCO: hydrogenation of the C=C bond | -28.8 | -19.9
O=C(C=CBr)OCC1CC1 + Cl ⇌ O=C(CC(Cl)Br)OCC1CC1: addition of hydrogen chloride to the C=C bond | -12.5 | -1.3
O=C(C=CBr)OCC1CC1 + Cl ⇌ O=C(C=CCl)OCC1CC1 + Br: exchange of bromine for chlorine | 0.9 | 0.9